Reaction energies, computed (isolated molecules, 298.15 K, machine-learned potential, ±0.6 kcal/mol)

reaction                                     type                                reaction enthalpy (kcal/mol)
CC(C)C1CC1CO = C=C1CC1C(C)C + O              loss of water                       19.1
CC(C)C1CC1CO + ClCl = CC(C)C1CC1(Cl)CO + Cl  chlorination of a saturated carbon  -30.3
CC(C)C1CC1CO + ClCl = CC(C)C1C(Cl)C1CO + Cl  chlorination of a saturated carbon  -28.7
CC(C)C1CC1CO + C = CC(C)C1CC1C + CO          exchange of groups with methane     6.5